## Computed proton affinities (isolated molecules, 298.15 K, machine-learned potential, ±0.6 kcal/mol)

### O=[N+]([O-])c1cc(C(F)(F)F)on1

ion formed,atom,proton affinity (kcal/mol)
O=[N+]([O-])c1cc(C(F)(F)F)o[nH+]1,N,178.1

### CC(C)(C)C#CCN(CO)c1nnno1

ion formed,atom,proton affinity (kcal/mol)
CC(C)(C)C#CCN(CO)c1[nH+]nno1,N,211.8
CC(C)(C)C#CCN(CO)c1n[nH+]no1,N,198.1
CC(C)(C)C#CCN(C[OH2+])c1nnno1,O,196.1
CC(C)(C)C#CC[NH+](CO)c1nnno1,N,192.9
CC(C)(C)C#CCN(CO)c1nn[nH+]o1,N,192.0